**Reaction enthalpies from bond strengths (calculated, gas phase, 298.15 K, bond dissociation enthalpies in kJ/mol, from a machine-learned potential, ±2 kJ/mol)**

C=CCC(=O)CF + CCl → C + C=CC(Cl)C(=O)CF; broken H-C in C=CCC(=O)CF 335, C-Cl in CCl 350; formed H-C in C 438, C-Cl in C=CC(Cl)C(=O)CF 255; ΔH 685 - 693 = -8 kJ/mol

C=CCCC(=O)CCO + CCl → C=CCCC(=O)CC(C)O + Cl; broken C-H in C=CCCC(=O)CCO 396, C-Cl in CCl 350; formed C-C in C=CCCC(=O)CC(C)O 364, H-Cl in Cl 431; ΔH 746 - 795 = -49 kJ/mol

CC(=O)CBr + CCl → C + CC(=O)C(Cl)Br; broken H-C in CC(=O)CBr 379, C-Cl in CCl 350; formed H-C in C 438, C-Cl in CC(=O)C(Cl)Br 297; ΔH 729 - 735 = -6 kJ/mol

CC(=O)CC(=O)CCO + OO → CC(=O)CC(=O)C(O)CO + O; broken C-H in CC(=O)CC(=O)CCO 391, O-O in OO 210; formed C-O in CC(=O)CC(=O)C(O)CO 381, H-O in O 496; ΔH 601 - 877 = -276 kJ/mol

CC(=O)CC(C)C + OO → O + CC(=O)C(O)C(C)C; broken H-C in CC(=O)CC(C)C 386, O-O in OO 210; formed H-O in O 496, C-O in CC(=O)C(O)C(C)C 376; ΔH 596 - 872 = -276 kJ/mol